## Vibrations, computed (gas phase, harmonic)

### CC(=O)CC[N+](=O)[O-], C4H7NO3

Vibrational wavenumbers, cm⁻¹: 30, 54, 92, 153, 244, 316, 353, 474, 518, 564, 629, 662, 774, 846, 918, 964, 1012, 1048, 1107, 1206, 1233, 1278, 1366, 1389, 1409, 1416, 1458, 1468, 1474, 1486, 1616, 1783, 3043, 3051, 3109, 3114, 3122, 3168, 3171
Zero-point energy: 73.1 kcal/mol
Entropy at 298.15 K (vibrations below 60 cm^-1 counted as 60): 383.4 J/(mol K)
Rotational constants (GHz): 4.165, 1.296, 1.237

### OCCc1cnnc(C(F)(F)F)c1, C7H7F3N2O

Vibrational wavenumbers, cm⁻¹: 19, 35, 80, 125, 149, 176, 246, 271, 291, 317, 357, 414, 427, 475, 516, 579, 589, 674, 697, 762, 782, 872, 895, 927, 963, 991, 1038, 1062, 1091, 1104, 1147, 1187, 1198, 1215, 1230, 1247, 1258, 1304, 1349, 1387, 1426, 1450, 1479, 1486, 1529, 1592, 1645, 3015, 3052, 3065, 3110, 3177, 3233, 3860
Zero-point energy: 89.4 kcal/mol
Entropy at 298.15 K (vibrations below 60 cm^-1 counted as 60): 451.1 J/(mol K)
Rotational constants (GHz): 1.325, 0.507, 0.409

### C[C@H]1CC[C@H](N(C)C)O[C@H]1C(C)(C)[C@H](N)C=O, C13H26N2O2

Vibrational wavenumbers, cm⁻¹: 36, 61, 74, 78, 97, 117, 153, 178, 202, 207, 217, 237, 249, 256, 265, 280, 296, 315, 330, 336, 342, 354, 370, 400, 435, 443, 460, 480, 483, 548, 585, 667, 688, 745, 754, 796, 835, 851, 870, 907, 918, 929, 934, 957, 973, 989, 1009, 1015, 1034, 1053, 1061, 1068, 1093, 1106, 1123, 1133, 1147, 1159, 1188, 1200, 1215, 1225, 1232, 1246, 1260, 1276, 1307, 1318, 1335, 1350, 1367, 1379, 1384, 1387, 1401, 1406, 1408, 1413, 1427, 1429, 1440, 1447, 1472, 1487, 1493, 1495, 1499, 1502, 1504, 1506, 1513, 1517, 1524, 1526, 1530, 1636, 1772, 2944, 2949, 2955, 2966, 3024, 3032, 3036, 3038, 3038, 3050, 3051, 3063, 3082, 3089, 3098, 3106, 3110, 3111, 3117, 3117, 3128, 3135, 3165, 3170, 3519, 3618
Zero-point energy: 243.6 kcal/mol
Entropy at 298.15 K (vibrations below 60 cm^-1 counted as 60): 573.8 J/(mol K)
Rotational constants (GHz): 0.689, 0.363, 0.277

### C[C@H]1CC[C@H](N(C)C)O[C@@H]1C(C)(C)[C@H](N)C=O, C13H26N2O2

Vibrational wavenumbers, cm⁻¹: 41, 62, 78, 85, 96, 114, 129, 174, 190, 207, 218, 232, 242, 255, 268, 280, 286, 298, 315, 325, 337, 349, 358, 376, 405, 411, 438, 476, 484, 526, 562, 614, 658, 722, 774, 831, 849, 858, 874, 908, 926, 942, 956, 980, 983, 1004, 1019, 1038, 1039, 1060, 1073, 1076, 1110, 1117, 1124, 1140, 1145, 1166, 1177, 1192, 1204, 1234, 1241, 1256, 1265, 1280, 1300, 1325, 1333, 1340, 1346, 1368, 1385, 1390, 1397, 1400, 1406, 1411, 1418, 1424, 1433, 1444, 1474, 1486, 1490, 1491, 1497, 1503, 1505, 1506, 1512, 1516, 1520, 1526, 1532, 1676, 1762, 2921, 2964, 2976, 2984, 2992, 3008, 3034, 3036, 3042, 3043, 3053, 3074, 3076, 3081, 3091, 3101, 3108, 3110, 3116, 3119, 3131, 3134, 3142, 3165, 3497, 3588
Zero-point energy: 243.3 kcal/mol
Entropy at 298.15 K (vibrations below 60 cm^-1 counted as 60): 578.8 J/(mol K)
Rotational constants (GHz): 0.560, 0.406, 0.289

### NCc1cccc(CCS)c1, C9H13NS

Vibrational wavenumbers, cm⁻¹: 30, 33, 65, 133, 150, 211, 238, 257, 309, 327, 375, 406, 462, 508, 568, 647, 680, 717, 730, 768, 816, 870, 892, 910, 921, 943, 957, 994, 1012, 1018, 1042, 1095, 1104, 1151, 1171, 1182, 1193, 1240, 1273, 1315, 1340, 1346, 1365, 1374, 1392, 1474, 1478, 1488, 1498, 1525, 1636, 1655, 1665, 2698, 3035, 3053, 3062, 3094, 3101, 3118, 3157, 3167, 3172, 3198, 3489, 3573
Zero-point energy: 127.0 kcal/mol
Entropy at 298.15 K (vibrations below 60 cm^-1 counted as 60): 446.2 J/(mol K)
Rotational constants (GHz): 1.322, 0.621, 0.482

### NS(=O)(=O)c1csc(C#CO)c1, C6H5NO3S2

Vibrational wavenumbers, cm⁻¹: 30, 58, 74, 110, 128, 157, 183, 279, 285, 328, 351, 370, 389, 419, 445, 482, 507, 539, 567, 630, 638, 694, 798, 851, 860, 887, 921, 999, 1093, 1111, 1194, 1204, 1247, 1307, 1397, 1414, 1488, 1574, 1590, 2352, 3238, 3259, 3539, 3654, 3804
Zero-point energy: 67.8 kcal/mol
Entropy at 298.15 K (vibrations below 60 cm^-1 counted as 60): 468.0 J/(mol K)
Rotational constants (GHz): 1.697, 0.343, 0.303